**Effects of one substituent, calculated (gas phase, 298.15 K, from a machine-learned potential, ±0.02 eV)**

Bond dissociation enthalpy

substituent: molecule; product; bond dissociation enthalpy (eV)
hydroxy: ON1CCN(O)CC1; ON1[CH]CN(O)CC1 + [H]; 4.173
formyl: O=CN1CCN(O)CC1; O=CN1C[CH]N(O)CC1 + [H]; 4.180
dimethylamino: CN(C)N1CCN(O)CC1; CN(C)N1C[CH]N(O)CC1 + [H]; 4.189
mercapto: ON1CCN(S)CC1; ON1[CH]CN(S)CC1 + [H]; 4.180
bromo: ON1CCN(Br)CC1; ON1[CH]CN(Br)CC1 + [H]; 4.163
acetoxy: CC(=O)ON1CCN(O)CC1; CC(=O)ON1C[CH]N(O)CC1 + [H]; 4.158
trifluoromethyl: ON1CCN(C(F)(F)F)CC1; ON1[CH]CN(C(F)(F)F)CC1 + [H]; 4.195
methyl: CN1CCN(O)CC1; CN1C[CH]N(O)CC1 + [H]; 4.182
methoxy: CON1CCN(O)CC1; CON1C[CH]N(O)CC1 + [H]; 4.175
vinyl: C=CN1CCN(O)CC1; C=CN1C[CH]N(O)CC1 + [H]; 4.179
carbamoyl: NC(=O)N1CCN(O)CC1; NC(=O)N1C[CH]N(O)CC1 + [H]; 4.170
nitro: O=[N+]([O-])N1CCN(O)CC1; O=[N+]([O-])N1C[CH]N(O)CC1 + [H]; 4.186
chloro: ON1CCN(Cl)CC1; ON1[CH]CN(Cl)CC1 + [H]; 4.207
methoxycarbonyl: COC(=O)N1CCN(O)CC1; COC(=O)N1C[CH]N(O)CC1 + [H]; 4.193
benzyl: ON1CCN(Cc2ccccc2)CC1; ON1[CH]CN(Cc2ccccc2)CC1 + [H]; 4.182
cyclopropyl: ON1CCN(C2CC2)CC1; ON1[CH]CN(C2CC2)CC1 + [H]; 4.182
H: ON1CCNCC1; ON1[CH]CNCC1 + [H]; 4.141
ethyl: CCN1CCN(O)CC1; CCN1C[CH]N(O)CC1 + [H]; 4.182
methylsulfonyl: CS(=O)(=O)N1CCN(O)CC1; CS(=O)(=O)N1C[CH]N(O)CC1 + [H]; 4.205
fluoro: ON1CCN(F)CC1; ON1[CH]CN(F)CC1 + [H]; 4.183
acetamido: CC(=O)NN1CCN(O)CC1; CC(=O)NN1C[CH]N(O)CC1 + [H]; 4.176
tert-butyl: CC(C)(C)N1CCN(O)CC1; CC(C)(C)N1C[CH]N(O)CC1 + [H]; 4.183
hydroxymethyl: OCN1CCN(O)CC1; OCN1C[CH]N(O)CC1 + [H]; 4.184
methylthio: CSN1CCN(O)CC1; CSN1C[CH]N(O)CC1 + [H]; 4.192
phenyl: ON1CCN(c2ccccc2)CC1; ON1[CH]CN(c2ccccc2)CC1 + [H]; 4.129
carboxy: O=C(O)N1CCN(O)CC1; O=C(O)N1C[CH]N(O)CC1 + [H]; 4.185
aminomethyl: NCN1CCN(O)CC1; NCN1C[CH]N(O)CC1 + [H]; 4.184
cyano: N#CN1CCN(O)CC1; N#CN1C[CH]N(O)CC1 + [H]; 4.192
ethynyl: C#CN1CCN(O)CC1; C#CN1C[CH]N(O)CC1 + [H]; 4.189
acetyl: CC(=O)N1CCN(O)CC1; CC(=O)N1C[CH]N(O)CC1 + [H]; 4.171
isopropyl: CC(C)N1CCN(O)CC1; CC(C)N1C[CH]N(O)CC1 + [H]; 4.183
amino: NN1CCN(O)CC1; NN1C[CH]N(O)CC1 + [H]; 4.169

ethynyl: C#Cc1ccc(C(N)=O)s1; C#Cc1[c]cc(C(N)=O)s1 + [H]; 5.055
trifluoromethoxy: NC(=O)c1ccc(OC(F)(F)F)s1; NC(=O)c1c[c]c(OC(F)(F)F)s1 + [H]; 5.083
nitro: NC(=O)c1ccc([N+](=O)[O-])s1; NC(=O)c1c[c]c([N+](=O)[O-])s1 + [H]; 5.131
H: 2-carbamoylthiophene (NC(=O)c1cccs1); NC(=O)c1c[c]cs1 + [H]; 5.012
methyl: Cc1ccc(C(N)=O)s1; Cc1[c]cc(C(N)=O)s1 + [H]; 5.004
methoxycarbonyl: COC(=O)c1ccc(C(N)=O)s1; COC(=O)c1[c]cc(C(N)=O)s1 + [H]; 5.072
tert-butyl: CC(C)(C)c1ccc(C(N)=O)s1; CC(C)(C)c1[c]cc(C(N)=O)s1 + [H]; 4.976
hydroxymethyl: NC(=O)c1ccc(CO)s1; NC(=O)c1c[c]c(CO)s1 + [H]; 5.015
hydroxy: NC(=O)c1ccc(O)s1; NC(=O)c1c[c]c(O)s1 + [H]; 5.049
amino: NC(=O)c1ccc(N)s1; NC(=O)c1c[c]c(N)s1 + [H]; 5.038
isopropenyl: C=C(C)c1ccc(C(N)=O)s1; C=C(C)c1[c]cc(C(N)=O)s1 + [H]; 4.996
acetoxy: CC(=O)Oc1ccc(C(N)=O)s1; CC(=O)Oc1[c]cc(C(N)=O)s1 + [H]; 5.037

Proton affinity

substituent: molecule; product; proton affinity (eV)
2-hydroxyethyl: O=C(O)C(CF)NCCO; O=C(O)C(CF)[NH2+]CCO; 9.748
phenyl: O=C(O)C(CF)Nc1ccccc1; O=C(O)C(CF)[NH2+]c1ccccc1; 9.455
cyanomethyl: N#CCNC(CF)C(=O)O; N#CC[NH2+]C(CF)C(=O)O; 8.963
H: NC(CF)C(=O)O; [NH3+]C(CF)C(=O)O; 9.195
propynyl: CC#CNC(CF)C(=O)O; CC#C[NH2+]C(CF)C(=O)O; 8.979
nitro: O=C(O)C(CF)N[N+](=O)[O-]; O=C(O)C(CF)[NH2+][N+](=O)[O-]; 8.009